Electron affinities of radicals (calculated, gas phase, 298.15 K, ±0.4 kcal/mol)

radical,anion,electron affinity (kcal/mol)
[NH]C(=O)CC(N)CBr,[NH-]C(=O)CC(N)CBr,76.2
NC(=O)[CH]C(N)CBr,NC(=O)[CH-]C(N)CBr,46.6
[NH]C(CBr)CC(N)=O,[NH-]C(CBr)CC(N)=O,50.5
[NH]C(=O)CC=C=O,[NH-]C(=O)CC=C=O,72.1
NC(=O)[CH]C=C=O,NC(=O)[CH-]C=C=O,32.2
O=C1OC[C]1Br,O=C1OC[C-]1Br,51.9
CC(C)c1coc([NH])c1,CC(C)c1coc([NH-])c1,29.0
C1CC2=C1[N]N=N2,C1Cc2[n-]nnc21,73.5
[NH]C=CC=CN,[NH-]C=CC=CN,26.1